# Effects of one substituent (computed, isolated molecules, 298.15 K, ±2 kJ/mol)

## Bond dissociation enthalpy

| substituent | molecule | product | bond dissociation enthalpy (kJ/mol) |
| --- | --- | --- | --- |
| methyl | CC(Cl)CCC(F)(F)F | C[C](Cl)CCC(F)(F)F + [H] | 405 |
| allyl | C=CCC(Cl)CCC(F)(F)F | C=CC[C](Cl)CCC(F)(F)F + [H] | 404 |
| fluoromethyl | FCC(Cl)CCC(F)(F)F | FC[C](Cl)CCC(F)(F)F + [H] | 405 |
| H | FC(F)(F)CCCCl | FC(F)(F)CC[CH]Cl + [H] | 410 |
| carboxymethyl | O=C(O)CC(Cl)CCC(F)(F)F | O=C(O)C[C](Cl)CCC(F)(F)F + [H] | 405 |
| dihydroxyboryl | OB(O)C(Cl)CCC(F)(F)F | OB(O)[C](Cl)CCC(F)(F)F + [H] | 375 |

| substituent | molecule | product | bond dissociation enthalpy (kJ/mol) |
| --- | --- | --- | --- |
| formyl | C=CC(CC(C)=O)OC(=O)CC=O | [CH]=C + CC(=O)C[CH]OC(=O)CC=O | 419 |
| allyl | C=CCCC(=O)OC(C=C)CC(C)=O | C=CCCC(=O)O[CH]CC(C)=O + [CH]=C | 418 |
| dimethylamino | C=CC(CC(C)=O)OC(=O)CN(C)C | [CH]=C + CC(=O)C[CH]OC(=O)CN(C)C | 415 |
| 2-hydroxyethyl | C=CC(CC(C)=O)OC(=O)CCCO | [CH]=C + CC(=O)C[CH]OC(=O)CCCO | 410 |
| H | C=CC(CC(C)=O)OC(C)=O | [CH]=C + CC(=O)C[CH]OC(C)=O | 416 |
| silyl | C=CC(CC(C)=O)OC(=O)C[SiH3] | [CH]=C + CC(=O)C[CH]OC(=O)C[SiH3] | 416 |

## Proton affinity

| substituent | molecule | product | proton affinity (kJ/mol) |
| --- | --- | --- | --- |
| amino | NCC(N)CCO | NCC([NH3+])CCO | 988 |
| cyclopropyl | NC(CCO)CC1CC1 | [NH3+]C(CCO)CC1CC1 | 969 |
| cyano | N#CCC(N)CCO | N#CCC([NH3+])CCO | 925 |
| dimethylamino | CN(C)CC(N)CCO | CN(C)CC([NH3+])CCO | 987 |
| ethynyl | C#CCC(N)CCO | C#CCC([NH3+])CCO | 962 |
| tert-butyl | CC(C)(C)CC(N)CCO | CC(C)(C)CC([NH3+])CCO | 976 |
| nitro | NC(CCO)C[N+](=O)[O-] | [NH3+]C(CCO)C[N+](=O)[O-] | 942 |
| chloro | NC(CCl)CCO | [NH3+]C(CCl)CCO | 944 |
| acetyl | CC(=O)CC(N)CCO | CC(=O)CC([NH3+])CCO | 986 |
| methoxycarbonyl | COC(=O)CC(N)CCO | COC(=O)CC([NH3+])CCO | 981 |
| hydroxymethyl | NC(CCO)CCO | [NH3+]C(CCO)CCO | 997 |
| methylthio | CSCC(N)CCO | CSCC([NH3+])CCO | 971 |